**Torsional energies, computed (gas phase, the rest relaxed at each angle, atoms numbered as in the SMILES, hydrogens last, from a machine-learned potential, ±0.1 kcal/mol)**

c1ccc(-c2ccco2)nc1

| C3-C4-C5-C6 angle (degrees) | energy (kcal/mol) |
| --- | --- |
| -165 | 0.3 |
| -150 | 1.1 |
| -135 | 2.5 |
| -120 | 4.3 |
| -105 | 6.1 |
| -90 | 6.9 |
| -75 | 6.3 |
| -60 | 5.2 |
| -45 | 4.0 |
| -30 | 3.2 |
| -15 | 2.8 |
| 0 | 2.7 |
| 15 | 2.8 |
| 30 | 3.2 |
| 45 | 4.0 |
| 60 | 5.2 |
| 75 | 6.3 |
| 90 | 6.9 |
| 105 | 6.1 |
| 120 | 4.3 |
| 135 | 2.5 |
| 150 | 1.1 |
| 165 | 0.3 |
| 180 | 0.0 |

O=c1ccoc(-c2ccccc2)c1

| O5-C6-C7-C8 angle (degrees) | energy (kcal/mol) |
| --- | --- |
| -165 | 0.0 |
| -150 | 0.0 |
| -135 | 0.7 |
| -120 | 1.8 |
| -105 | 2.8 |
| -90 | 3.3 |
| -75 | 2.8 |
| -60 | 1.7 |
| -45 | 0.6 |
| -30 | 0.0 |
| -15 | 0.0 |
| 0 | 0.1 |
| 15 | 0.0 |
| 30 | 0.0 |
| 45 | 0.6 |
| 60 | 1.7 |
| 75 | 2.8 |
| 90 | 3.3 |
| 105 | 2.8 |
| 120 | 1.8 |
| 135 | 0.7 |
| 150 | 0.0 |
| 165 | 0.0 |
| 180 | 0.1 |

CN(C)C(=O)C[SiH3]

| C1-N2-C4-O5 angle (degrees) | energy (kcal/mol) |
| --- | --- |
| -165 | 0.1 |
| -150 | 0.8 |
| -135 | 2.4 |
| -120 | 5.0 |
| -105 | 9.2 |
| -90 | 12.0 |
| -75 | 12.5 |
| -60 | 8.4 |
| -45 | 4.7 |
| -30 | 1.9 |
| -15 | 0.4 |
| 0 | 0.0 |
| 15 | 0.4 |
| 30 | 1.9 |
| 45 | 4.7 |
| 60 | 8.4 |
| 75 | 12.5 |
| 90 | 12.0 |
| 105 | 9.2 |
| 120 | 5.0 |
| 135 | 2.4 |
| 150 | 0.8 |
| 165 | 0.1 |
| 180 | 0.0 |